Addition of hydrogen cyanide to the carbonyl group with C#N by substituent, calculated (isolated molecules, 298.15 K, from a machine-learned potential, ±0.6 kcal/mol)

| substituent | molecule | product | reaction enthalpy (kcal/mol) |
| --- | --- | --- | --- |
| carboxymethyl | CC(C)(C)CC(=O)CC(=O)O | CC(C)(C)CC(O)(C#N)CC(=O)O | -11.0 |
| phenyl | CC(C)(C)CC(=O)c1ccccc1 | CC(C)(C)CC(O)(C#N)c1ccccc1 | -6.4 |
| aminomethyl | CC(C)(C)CC(=O)CN | CC(C)(C)CC(O)(C#N)CN | -12.1 |
| H | CC(C)(C)CC=O | CC(C)(C)CC(O)C#N | -12.2 |
| fluoromethyl | CC(C)(C)CC(=O)CF | CC(C)(C)CC(O)(C#N)CF | -9.8 |
| carboxy | CC(C)(C)CC(=O)C(=O)O | CC(C)(C)CC(O)(C#N)C(=O)O | -9.1 |
| vinyl | C=CC(=O)CC(C)(C)C | C=CC(O)(C#N)CC(C)(C)C | -7.1 |